Acidities (computed, isolated molecules, 298.15 K, machine-learned potential, ±0.018 eV)

OCC(O)CF:

ion formed,atom,deprotonation enthalpy (eV)
[O-]C(CO)CF,O,15.504
[O-]CC(O)CF,O,15.591

OCC(O)Cc1ccccc1:

ion formed,atom,deprotonation enthalpy (eV)
[O-]C(CO)Cc1ccccc1,O,15.536
[O-]CC(O)Cc1ccccc1,O,15.662

OCC(O)O:

ion formed,atom,deprotonation enthalpy (eV)
[O-]C(O)CO,O,15.425

OCC(O)S:

ion formed,atom,deprotonation enthalpy (eV)
OCC(O)[S-],S,14.615
[O-]CC(O)S,O,15.467

OCCC(F)F:

ion formed,atom,deprotonation enthalpy (eV)
[O-]CCC(F)F,O,15.924

OCCC(O)O:

ion formed,atom,deprotonation enthalpy (eV)
[O-]C(O)CCO,O,15.241

OCCC1CO1:

ion formed,atom,deprotonation enthalpy (eV)
[O-]CCC1CO1,O,16.166